Calculated geometry (gas phase, Å, at the energy minimum):

35
C14H20O
C -2.3130 4.0898 1.1859
H -2.9896 4.7593 1.6962
H 1.9756 -1.8097 -2.1493
C -2.4231 3.8872 -0.1892
H 1.0908 -4.3114 -0.7246
C -0.1158 -2.6179 -0.1345
H 0.3094 2.0357 1.8165
H -1.2153 -3.7856 1.3245
C -0.5599 2.3592 -0.1323
H -0.3293 -0.1816 0.7723
H 0.2741 -3.5229 -2.0759
H 1.1951 -0.3546 1.6240
C 1.0271 -1.6073 -0.1765
H -3.1874 4.4033 -0.7530
H 0.4720 -0.8827 -2.1379
C 0.7438 -0.3204 0.6323
C 0.1673 -3.8162 -1.0327
C -1.3245 3.4195 1.8893
H 1.8695 1.5706 0.3940
H -1.0118 -2.1082 -0.5073
H -0.6393 -4.5467 -0.9695
C -0.4445 2.5517 1.2428
H 2.2434 0.8603 -2.1487
H -1.6261 2.8665 -1.9113
O 0.2472 1.5537 -0.8712
H 1.9172 -2.0930 0.2410
C 1.2969 0.8538 -0.1973
H 3.1215 -0.0220 -0.8910
C -1.5568 3.0297 -0.8454
C 1.3852 -1.0967 -1.5767
C -0.3819 -3.0840 1.2925
H -0.6184 -2.2516 1.9546
C 2.1299 0.2017 -1.2904
H -1.2274 3.5630 2.9565
H 0.4982 -3.5926 1.6920
SMILES: CC(C)[C@H]1CC[C@@H](Oc2ccccc2)C1